Geometry (computed, gas phase, Å, at the energy minimum)

23
C9H8N2O4
C 1.264 -1.068 0.387
H -0.586 0.594 -1.780
C 0.048 0.750 2.129
C 1.033 -0.109 2.593
C 1.623 -1.017 1.724
C -0.323 0.684 0.782
H 1.721 -1.775 -0.283
H 2.387 -1.690 2.085
N -1.433 1.525 0.339
H -1.521 -1.332 -3.745
H 1.323 -0.040 3.631
O 0.655 -2.289 -2.107
O -2.367 1.676 1.109
H -0.935 2.674 2.659
H 0.077 -1.492 -4.474
C -0.486 1.769 3.085
O -0.380 1.631 4.280
H -0.513 0.105 -3.956
O -1.373 2.034 -0.780
N -0.092 -0.223 -1.462
C 0.095 -1.246 -2.369
C 0.284 -0.204 -0.121
C -0.498 -0.958 -3.725

Structure: CC(=O)Nc1cccc(C=O)c1[N+](=O)[O-]